# Enthalpies of isomers (computed, gas phase, 298.15 K)

## C14H25N7O2 (±1.4 kJ/mol)

isomer: relative enthalpy (kJ/mol)
C[C@H](c1nnc[nH]1)[C@H]1[C@@H]2CC[C@@H]([N+](=O)[O-])[C@@H](N)[C@@H]2CCN1CN: 5
C[C@H](c1nnc[nH]1)[C@H]1[C@H]2CC[C@H]([N+](=O)[O-])[C@H](N)[C@@H]2CCN1CN: 8
C[C@H](c1nnc[nH]1)[C@@H]1[C@H]2CC[C@H]([N+](=O)[O-])[C@H](N)[C@@H]2CCN1CN: 0
C[C@H](c1nnc[nH]1)[C@H]1[C@@H]2CC[C@H]([N+](=O)[O-])[C@H](N)[C@H]2CCN1CN: 4

## C14H14F3N5O (±4 kJ/mol)

CC(C)c1nc(CO)ccc1/N=N/c1nccnc1C(F)(F)F: 122
NC[C@H](/C=C/c1cccnn1)Nc1cccc(OC(F)(F)F)n1: 81
CC(C)(CC(F)(F)F)c1ncncc1NC(=O)c1cccnn1: 0

## C8H14O2S (±0.9 kJ/mol)

CS[C@H]1CC[C@H](OC(C)=O)C1: 1
CS[C@H]1CC[C@@H](OC(C)=O)C1: 0

## C15H19N (±1.1 kJ/mol)

CC(C)[C@H]1CC[C@@H](c2ccc(C#N)cc2)C1: 1
CC(C)[C@H]1CC[C@H](c2ccc(C#N)cc2)C1: 0

## C4H10O3SSi (±0.8 kJ/mol)

C[S@](=O)CO[SiH2][C@H]1CO1: 0
C[S@](=O)CO[SiH2][C@@H]1CO1: 7

## C16H24N2O4S (±1.4 kJ/mol)

C#C[C@H](OC)[C@@H](C)c1cc([C@@H](C)CS(C)(=O)=O)c(CCO)nn1: 3
C#C[C@H](OC)[C@H](C)c1cc([C@@H](C)CS(C)(=O)=O)c(CCO)nn1: 0
C#C[C@H](OC)[C@@H](C)c1cc([C@H](C)CS(C)(=O)=O)c(CCO)nn1: 3
C#C[C@H](OC)[C@H](C)c1cc([C@H](C)CS(C)(=O)=O)c(CCO)nn1: 1

## C13H19F3OS (±1.2 kJ/mol)

FC(F)(F)[C@]12CCCO[C@]13CCSC[C@H]3CCC2: 0
FC(F)(F)[C@]12CCCO[C@@]13CCSC[C@@H]3CCC2: 115
FC(F)(F)[C@]12CCCO[C@]13CCSC[C@@H]3CCC2: 33
FC(F)(F)[C@]12CCCO[C@@]13CCSC[C@H]3CCC2: 68

## C14H22N4OS2 (±1.3 kJ/mol)

NC(=O)[C@]1(N)CCC[C@H]2CCSC[C@@]21CCc1csnn1: 0
NC(=O)[C@]1(N)CCC[C@@H]2CCSC[C@]21CCc1csnn1: 18
NC(=O)[C@]1(N)CCC[C@@H]2CCSC[C@@]21CCc1csnn1: 11
NC(=O)[C@]1(N)CCC[C@H]2CCSC[C@]21CCc1csnn1: 20